## Calculated conformers (gas phase, atoms numbered as in the SMILES, hydrogens last, ±0.1 kcal/mol)

### CC(=O)Nc1cn(C(=O)O[C@H]2C[C@H](Cl)[C@@H]3CSN[C@H]32)cn1

| conformer | shape | ΔE (kcal/mol) |
| --- | --- | --- |
| 1 | C1-C2-N4-C5 -177°; C2-N4-C5-C6 -1°; C6-N7-C8-O9 -179°; N7-C8-O10-C11 179°; C8-O10-C11-C12 80° | 0.00 |
| 2 | C1-C2-N4-C5 177°; C2-N4-C5-C6 1°; C6-N7-C8-O9 1°; N7-C8-O10-C11 -179°; C8-O10-C11-C12 78° | 0.98 |
| 3 | C1-C2-N4-C5 -178°; C2-N4-C5-C6 0°; C6-N7-C8-O9 179°; N7-C8-O10-C11 171°; C8-O10-C11-C12 166° | 2.06 |
| 4 | C1-C2-N4-C5 177°; C2-N4-C5-C6 2°; C6-N7-C8-O9 -1°; N7-C8-O10-C11 170°; C8-O10-C11-C12 167° | 3.03 |
| 5 | C1-C2-N4-C5 177°; C2-N4-C5-C6 5°; C6-N7-C8-O9 -178°; N7-C8-O10-C11 180°; C8-O10-C11-C12 85° | 4.38 |

### CC(=O)Nc1cn(C(=O)O[C@H]2C[C@H](Cl)[C@@H]3CSN[C@@H]32)cn1

| conformer | shape | ΔE (kcal/mol) |
| --- | --- | --- |
| 1 | C1-C2-N4-C5 -178°; C2-N4-C5-C6 0°; C6-N7-C8-O9 180°; N7-C8-O10-C11 -179°; C8-O10-C11-C12 80° | 0.00 |
| 2 | C1-C2-N4-C5 178°; C2-N4-C5-C6 1°; C6-N7-C8-O9 -180°; N7-C8-O10-C11 -179°; C8-O10-C11-C12 80° | 0.00 |
| 3 | C1-C2-N4-C5 -178°; C2-N4-C5-C6 -3°; C6-N7-C8-O9 0°; N7-C8-O10-C11 179°; C8-O10-C11-C12 -61° | 1.80 |
| 4 | C1-C2-N4-C5 -178°; C2-N4-C5-C6 -1°; C6-N7-C8-O9 178°; N7-C8-O10-C11 178°; C8-O10-C11-C12 164° | 1.85 |
| 5 | C1-C2-N4-C5 179°; C2-N4-C5-C6 0°; C6-N7-C8-O9 180°; N7-C8-O10-C11 -179°; C8-O10-C11-C12 177° | 4.04 |